A distorted molecule, calculated positions (Å), displacements from the relaxed shape (Å), forces (eV/Å, ±0.009) and work on the way back, half of force times distance (eV). Atoms in the order of the SMILES, hydrogens last

CC(=O)CC=C=CS(C)(=O)=O:

atom x y z dx dy dz Fx Fy Fz work
C1 2.262 -0.767 0.050 0.019 0.012 -0.039 -1.380 -0.020 1.881 0.050
C2 0.985 -1.389 -0.457 -0.013 0.007 0.023 0.317 0.391 -0.668 0.008
O3 0.563 -1.128 -1.569 -0.017 0.002 0.017 -0.093 -0.125 0.272 -0.003
C4 0.203 -2.311 0.464 -0.014 0.014 0.027 -0.261 0.347 -0.851 0.007
C5 -0.665 -1.447 1.362 -0.003 0.033 0.023 0.159 -0.408 0.172 0.005
C6 -1.326 -0.422 0.896 0.027 0.051 0.020 0.025 -1.154 0.419 0.025
C7 -1.923 0.583 0.356 -0.012 -0.008 -0.013 0.376 1.039 -0.112 0.006
S8 -0.963 2.065 0.246 -0.016 -0.005 -0.015 -0.980 0.288 -0.171 -0.008
C9 -0.578 2.140 -1.452 0.023 -0.021 0.015 -1.677 0.704 -1.013 0.034
O10 -1.783 3.179 0.608 0.010 0.007 -0.003 -0.245 0.007 -0.205 0.001
O11 0.246 1.851 0.939 -0.045 -0.002 -0.011 1.442 -0.319 0.806 0.037
H12 1.999 -0.177 0.971 0.019 0.024 -0.004 0.246 -0.479 -0.760 0.002
H13 2.920 -1.558 0.370 -0.024 0.001 -0.016 0.488 -0.197 0.005 0.006
H14 2.694 -0.104 -0.652 -0.007 0.020 -0.006 0.416 0.394 -0.765 -0.005
H15 0.865 -2.906 1.053 -0.029 0.007 -0.001 0.448 -0.319 0.524 0.008
H16 -0.361 -2.987 -0.193 0.023 0.009 -0.019 -0.121 0.251 0.326 0.003
H17 -0.666 -1.698 2.423 0.021 -0.008 0.023 -0.143 0.275 -0.221 0.005
H18 -2.911 0.635 -0.036 0.008 -0.007 -0.019 -0.589 -0.148 -0.175 0.000
H19 -1.540 2.235 -2.042 -0.001 -0.001 -0.033 1.133 -0.203 0.658 0.011
H20 -0.009 3.048 -1.582 0.003 -0.017 0.024 0.185 0.301 -0.014 0.002
H21 -0.006 1.290 -1.752 0.036 0.014 0.009 0.255 -0.625 -0.108 0.000

Sum of the work: 0.195 eV. Energy above the relaxed shape: 0.194 eV